**Tautomeric equilibria, calculated (isolated molecules, 298.15 K, ±1.9 kJ/mol)**

tautomer A	tautomer B	ΔH (A to B) (kJ/mol)	ΔG (A to B) (kJ/mol)	B at equilibrium (%)
NCC=C(O)CC=CCO	NCCC(=O)C=CCCO	-62.3	-56.1	>99
NCC=C(O)C=CCCO	NCCC(=O)C=CCCO	-27.0	-24.0	>99
NCCC(=O)CC=CCO	NCCC(=O)C=CCCO	-11.3	-6.3	93
NCCC(O)=CC=CCO	NCCC(=O)C=CCCO	-27.1	-25.2	>99
C=CC(=C)C(O)=C1CNC1C=C(O)c1ccncc1	C=CC(=C)C(=O)C1CNC1CC(=O)c1ccncc1	-61.1	-62.4	>99
C=CC(=C)C(=O)C1CNC1C=C(O)c1ccncc1	C=CC(=C)C(=O)C1CNC1CC(=O)c1ccncc1	-18.9	-22.1	>99
C=CC(=C)C(O)=C1CNC1CC(=O)c1ccncc1	C=CC(=C)C(=O)C1CNC1CC(=O)c1ccncc1	-43.6	-46.8	>99